Bonds broken and formed (calculated, isolated molecules, 298.15 K, bond dissociation enthalpies in kJ/mol, machine-learned potential, ±1.9 kJ/mol)

CC(Br)CF + hydrogen chloride, Cl → CC(Br)CCl + hydrogen fluoride, F; broken C-F in CC(Br)CF 461.1, Cl-H in hydrogen chloride, Cl 431.1; formed C-Cl in CC(Br)CCl 344.5, F-H in hydrogen fluoride, F 570.3; ΔH 892.2 - 914.8 = -22.6 kJ/mol

CC(Br)N(C)C + chlorine, ClCl → hydrogen chloride, Cl + CN(C)C(C)(Cl)Br; broken H-C in CC(Br)N(C)C 406.5, Cl-Cl in chlorine, ClCl 242.0; formed H-Cl in hydrogen chloride, Cl 431.1, C-Cl in CN(C)C(C)(Cl)Br 322.9; ΔH 648.5 - 754.0 = -105.5 kJ/mol

CC(Br)S(C)(=O)=O + water, O → methanol, CO + CS(=O)(=O)CBr; broken C-C in CC(Br)S(C)(=O)=O 380.3, O-H in water, O 496.4; formed C-O in methanol, CO 384.1, C-H in CS(=O)(=O)CBr 414.1; ΔH 876.7 - 798.2 = 78.5 kJ/mol

CC(Br)S(C)=O + chloromethane, CCl → ethane, CC + CS(=O)C(Cl)Br; broken C-C in CC(Br)S(C)=O 378.0, C-Cl in chloromethane, CCl 349.7; formed C-C in ethane, CC 376.5, C-Cl in CS(=O)C(Cl)Br 323.7; ΔH 727.7 - 700.2 = 27.5 kJ/mol